Enthalpies of isomers (calculated, isolated molecules, 298.15 K):

**C8H8FN (±0.5 kcal/mol)**

| isomer | relative enthalpy (kcal/mol) |
| --- | --- |
| C=C(C)c1ncccc1F | 6.1 |
| C=CCc1ncccc1F | 9.1 |
| C=Cc1cc(F)ccc1N | 1.3 |
| N=CCc1ccc(F)cc1 | 1.5 |
| Fc1cncc(C2CC2)c1 | 15.9 |
| N/C=C\c1ccc(F)cc1 | 0.0 |
| Fc1cc(C2CC2)ccn1 | 8.3 |
| F[C@@H]1N[C@H]1c1ccccc1 | 15.8 |
| Fc1ccnc(C2CC2)c1 | 12.2 |
| C/C(=C\F)c1ccncc1 | 6.6 |
| N#C/C=C/C=C/C=C/CF | 30.2 |
| F[C@@H]1C[C@H]1c1ccncc1 | 18.5 |

**C11H17FN2O3S (±0.3 kcal/mol)**

| isomer | relative enthalpy (kcal/mol) |
| --- | --- |
| CC[C@@H]([C@@](C)(CO)c1ccc(F)nc1)S(N)(=O)=O | 0.0 |
| CC[C@@H]([C@](C)(CO)c1ccc(F)nc1)S(N)(=O)=O | 1.7 |

**C9H10ClN5O2 (±0.3 kcal/mol)**

| isomer | relative enthalpy (kcal/mol) |
| --- | --- |
| O=[N+]([O-])[C@@H]1CCC[C@@]1(Cl)/N=C/c1nccnn1 | 1.0 |
| O=[N+]([O-])[C@@H]1CCC[C@]1(Cl)/N=C\c1nccnn1 | 6.0 |
| O=[N+]([O-])[C@@H]1CCC[C@@]1(Cl)/N=C\c1nccnn1 | 7.2 |
| O=[N+]([O-])[C@@H]1CCC[C@]1(Cl)/N=C/c1nccnn1 | 0.0 |

**C11H21N3O3S (±0.8 kcal/mol)**

| isomer | relative enthalpy (kcal/mol) |
| --- | --- |
| CC(=O)N[C@@H]1C[C@@H]2CCC[C@@H]2[C@H]1NCS(N)(=O)=O | 0.0 |
| CN(C)[C@@]12CN[C@@H]1[C@H](C=O)CC[C@@H](S(C)(=O)=O)N2 | 57.2 |
| CO[C@@H](O)C/C=C/N1CS[C@H]2C[C@@H](CO)N[C@]21N | 40.1 |
| NS(=O)(=O)[C@@H]1CC[C@@H]2CC[C@H]3NCO[C@H]3NC[C@H]21 | 24.3 |
| CN[C@@H]1CC[C@@H](/C=N/[C@@H]2C[C@H](O)[C@H]2S(N)(=O)=O)C1 | 48.7 |
| CS[C@@H]1CC[C@@H](CNO)N[C@H]2CC[C@@H]([N+](=O)[O-])[C@H]21 | 108.6 |